# Deprotonation enthalpy by substituent, calculated (isolated molecules, 298.15 K, ±2 kJ/mol)

substituent,molecule,product,deprotonation enthalpy (kJ/mol)
dimethylamino,CN(C)CNc1cccc([N+](=O)[O-])c1,CN(C)C[N-]c1cccc([N+](=O)[O-])c1,1462
acetyl,CC(=O)CNc1cccc([N+](=O)[O-])c1,CC(=O)C[N-]c1cccc([N+](=O)[O-])c1,1447
methylsulfonyl,CS(=O)(=O)CNc1cccc([N+](=O)[O-])c1,CS(=O)(=O)C[N-]c1cccc([N+](=O)[O-])c1,1411
methyl,CCNc1cccc([N+](=O)[O-])c1,CC[N-]c1cccc([N+](=O)[O-])c1,1470
amino,NCNc1cccc([N+](=O)[O-])c1,NC[N-]c1cccc([N+](=O)[O-])c1,1460
mercapto,O=[N+]([O-])c1cccc(NCS)c1,O=[N+]([O-])c1cccc([N-]CS)c1,1443
cyano,N#CCNc1cccc([N+](=O)[O-])c1,N#CC[N-]c1cccc([N+](=O)[O-])c1,1414
acetamido,CC(=O)NCNc1cccc([N+](=O)[O-])c1,CC(=O)NC[N-]c1cccc([N+](=O)[O-])c1,1446